# Calculated bonds broken and formed (gas phase, 298.15 K, bond dissociation enthalpies in kcal/mol, machine-learned potential, ±0.5 kcal/mol)

OCc1cocc1Cl + Br -> Clc1cocc1Br + CO; broken C-C in OCc1cocc1Cl 108.2, Br-H in Br 87.2; formed C-Br in Clc1cocc1Br 87.0, C-H in CO 96.0; ΔH 195.4 - 183.0 = 12.4 kcal/mol